Calculated positions (Å), a relaxed molecule. Atoms in the order of the SMILES, hydrogens last

**CN(C)C(=O)CCC(=O)C(=O)O**

Angles: C1–N2–C3 116°, C1–N2–C4 120°, C3–N2–C4 124°, N2–C4–O5 122°, N2–C4–C6 118°, O5–C4–C6 119°, C4–C6–C7 110°, C6–C7–C8 116°, C7–C8–O9 123°, C7–C8–C10 119°, O9–C8–C10 117°, C8–C10–O11 124°, C8–C10–O12 112°, O11–C10–O12 124°

atom,x (Å),y (Å),z (Å)
C1,2.776,-0.364,-0.370
N2,1.464,-0.044,-0.898
C3,1.360,0.021,-2.339
C4,0.456,0.245,-0.047
O5,0.590,0.196,1.173
C6,-0.893,0.616,-0.636
C7,-1.831,1.101,0.464
C8,-1.811,0.301,1.738
O9,-1.950,0.794,2.835
C10,-1.772,-1.233,1.655
O11,-1.875,-1.850,0.629
O12,-1.658,-1.801,2.849
H13,3.106,-1.325,-0.765
H14,3.498,0.400,-0.660
H15,2.714,-0.414,0.710
H16,1.874,-0.837,-2.770
H17,1.824,0.930,-2.730
H18,0.325,-0.013,-2.658
H19,-0.781,1.400,-1.385
H20,-1.306,-0.263,-1.129
H21,-2.857,1.084,0.091
H22,-1.603,2.124,0.755
H23,-1.650,-1.069,3.490